## Proton affinities, computed (gas phase, 298.15 K, from a machine-learned potential, ±2 kJ/mol)

### CC(=O)OCOC(=O)NCBr

| ion formed | atom | proton affinity (kJ/mol) |
| --- | --- | --- |
| CC(=O)OCOC(=[OH+])NCBr | O | 874 |

### CC(=O)OCOC(=O)NCC#N

| ion formed | atom | proton affinity (kJ/mol) |
| --- | --- | --- |
| CC(=O)OCOC(=[OH+])NCC#N | O | 865 |
| CC(=[OH+])OCOC(=O)NCC#N | O | 863 |

### CC(=O)OCOC(=O)NCC(C)(C)C

| ion formed | atom | proton affinity (kJ/mol) |
| --- | --- | --- |
| CC(=O)OCOC(=[OH+])NCC(C)(C)C | O | 913 |

### CC(=O)OCOC(=O)NCC(F)(F)F

| ion formed | atom | proton affinity (kJ/mol) |
| --- | --- | --- |
| CC(=O)OCOC(=[OH+])NCC(F)(F)F | O | 875 |

### CC(=O)OCOC(=O)NCCN

| ion formed | atom | proton affinity (kJ/mol) |
| --- | --- | --- |
| CC(=O)OCOC(=O)NCC[NH3+] | N | 987 |

### CC(=O)OCOC(=O)NCCl

| ion formed | atom | proton affinity (kJ/mol) |
| --- | --- | --- |
| CC(=O)OCOC(=[OH+])NCCl | O | 874 |

### CC(=O)OCOC(=O)NCN

| ion formed | atom | proton affinity (kJ/mol) |
| --- | --- | --- |
| CC(=O)OCOC(=O)NC[NH3+] | N | 931 |
| CC(=O)OCOC(=[OH+])NCN | O | 903 |

### CC(=O)OCOC(=O)NCN(C)C

| ion formed | atom | proton affinity (kJ/mol) |
| --- | --- | --- |
| CC(=O)OCOC(=O)NC[NH+](C)C | N | 985 |